Calculated proton affinities (gas phase, 298.15 K, from a machine-learned potential, ±0.02 eV):

NC(=O)N1CCC(S)C1

ion formed: atom, proton affinity (eV)
NC(=[OH+])N1CCC(S)C1: O, 9.538

NC(=O)N1CCCC1

NC(=[OH+])N1CCCC1: O, 9.622

NC1CCN(C(=O)O)C1

[NH3+]C1CCN(C(=O)O)C1: N, 9.359
NC1CCN(C(O)=[OH+])C1: O, 9.218

NC1CCN(C(F)(F)F)C1

[NH3+]C1CCN(C(F)(F)F)C1: N, 9.422
NC1CC[NH+](C(F)(F)F)C1: N, 9.261

NC1CCN(C=O)C1

NC1CCN(C=[OH+])C1: O, 9.491
[NH3+]C1CCN(C=O)C1: N, 9.487

NC1CCN(CO)C1

NC1CC[NH+](CO)C1: N, 10.108
[NH3+]C1CCN(CO)C1: N, 10.040

NC1CCN(c2ccccc2)C1

NC1CC[NH+](c2ccccc2)C1: N, 10.049
[NH3+]C1CCN(c2ccccc2)C1: N, 9.664

NCC1CCN(C(=O)O)C1

[NH3+]CC1CCN(C(=O)O)C1: N, 9.778
NCC1CCN(C(O)=[OH+])C1: O, 9.257